**Calculated conformers (gas phase, atoms numbered as in the SMILES, hydrogens last, from a machine-learned potential, ±0.004 eV)**

**C=CC[C@]1(Cl)CCCC[C@H]2CN[C@H](N)C[C@@]21C(F)F**

conformer: shape | relative energy (eV)
1: C1-C2-C3-C4 126°; C2-C3-C4-Cl5 68°; N12-C13-N14-H38 178°; C15-C16-C17-F18 91°; C9 on C10 equatorial; N14 on C13 equatorial; C17 on C16 axial; C4 on C16 equatorial | 0.000
2: C1-C2-C3-C4 -108°; C2-C3-C4-Cl5 75°; N12-C13-N14-H38 179°; C15-C16-C17-F18 -174°; C9 on C10 equatorial; N14 on C13 equatorial; C17 on C16 axial; C4 on C16 equatorial | 0.040
3: C1-C2-C3-C4 -114°; C2-C3-C4-Cl5 -168°; N12-C13-N14-H38 175°; C15-C16-C17-F18 -172°; C9 on C10 equatorial; N14 on C13 equatorial; C17 on C16 axial; C4 on C16 equatorial | 0.098
4: C1-C2-C3-C4 -114°; C2-C3-C4-Cl5 -168°; N12-C13-N14-H38 -48°; C15-C16-C17-F18 -172°; C9 on C10 equatorial; N14 on C13 equatorial; C17 on C16 axial; C4 on C16 equatorial | 0.098
5: C1-C2-C3-C4 -107°; C2-C3-C4-Cl5 71°; N12-C13-N14-H38 -49°; C15-C16-C17-F18 67° | 0.111

**C=CC[C@]1(Cl)CCCC[C@H]2CN[C@@H](N)C[C@]21C(F)F**

1: C1-C2-C3-C4 -125°; C2-C3-C4-Cl5 58°; N12-C13-N14-H38 -63°; C15-C16-C17-F18 -32°; C9 on C10 axial; N14 on C13 equatorial; C17 on C16 axial; C4 on C16 equatorial | 0.000
2: C1-C2-C3-C4 -130°; C2-C3-C4-Cl5 48°; N12-C13-N14-H38 -163°; C15-C16-C17-F18 167° | 0.075
3: C1-C2-C3-C4 -130°; C2-C3-C4-Cl5 -41°; N12-C13-N14-H38 -64°; C15-C16-C17-F18 -27°; C9 on C10 axial; N14 on C13 equatorial; C17 on C16 axial; C4 on C16 equatorial | 0.098
4: C1-C2-C3-C4 -124°; C2-C3-C4-Cl5 -176°; N12-C13-N14-H38 -62°; C15-C16-C17-F18 -38°; C9 on C10 axial; N14 on C13 equatorial; C17 on C16 axial; C4 on C16 equatorial | 0.137
5: C1-C2-C3-C4 -119°; C2-C3-C4-Cl5 59°; N12-C13-N14-H38 58°; C15-C16-C17-F18 45° | 0.169

**C=CC[C@]1(Cl)CCCC[C@H]2CN[C@@H](N)C[C@@]21C(F)F**

1: C1-C2-C3-C4 125°; C2-C3-C4-Cl5 68°; N12-C13-N14-H38 80°; C15-C16-C17-F18 -173° | 0.000
2: C1-C2-C3-C4 -108°; C2-C3-C4-Cl5 74°; N12-C13-N14-H38 -162°; C15-C16-C17-F18 -160°; C9 on C10 equatorial; N14 on C13 axial; C17 on C16 axial; C4 on C16 equatorial | 0.052
3: C1-C2-C3-C4 123°; C2-C3-C4-Cl5 65°; N12-C13-N14-H38 178°; C15-C16-C17-F18 -46° | 0.068
4: C1-C2-C3-C4 -128°; C2-C3-C4-Cl5 47°; N12-C13-N14-H38 -65°; C15-C16-C17-F18 165°; C9 on C10 equatorial; N14 on C13 axial; C17 on C16 axial; C4 on C16 equatorial | 0.138
5: C1-C2-C3-C4 -107°; C2-C3-C4-Cl5 178°; N12-C13-N14-H38 82°; C15-C16-C17-F18 73° | 0.163

**Oc1ccc(OCc2cnccn2)cc1CCCN1CCCCC1**

1: H25-O1-C2-C3 145°; C4-C5-O6-C7 -173°; C5-O6-C7-C8 67°; O6-C7-C8-C9 26°; C14-C15-C16-C17 -82°; hydrogen bond O1-H···N19 1.78 Å | 0.000
2: H25-O1-C2-C3 1°; C4-C5-O6-C7 -67°; C5-O6-C7-C8 -75°; O6-C7-C8-C9 85°; C14-C15-C16-C17 -14°; C18 on N19 equatorial | 0.208
3: H25-O1-C2-C3 148°; C4-C5-O6-C7 -8°; C5-O6-C7-C8 -69°; O6-C7-C8-C9 138°; C14-C15-C16-C17 -86°; hydrogen bond O1-H···N19 1.77 Å | 0.216
4: H25-O1-C2-C3 175°; C4-C5-O6-C7 0°; C5-O6-C7-C8 -180°; O6-C7-C8-C9 -2°; C14-C15-C16-C17 99°; C18 on N19 axial | 0.273
5: H25-O1-C2-C3 -3°; C4-C5-O6-C7 178°; C5-O6-C7-C8 -73°; O6-C7-C8-C9 -22°; C14-C15-C16-C17 -77°; C18 on N19 axial | 0.275

**CCC(=O)N[C@H](c1nnns1)N(N)CCO**

1: C1-C2-C3-O4 26°; C2-C3-N5-C6 171°; C3-N5-C6-C7 -137°; N5-C6-C7-N8 9°; N5-C6-N12-N13 53° | 0.000
2: C1-C2-C3-O4 14°; C2-C3-N5-C6 174°; C3-N5-C6-C7 -174°; N5-C6-C7-N8 20°; N5-C6-N12-N13 -97°; hydrogen bond N13-H···O4 2.13 Å | 0.078
3: C1-C2-C3-O4 -12°; C2-C3-N5-C6 167°; C3-N5-C6-C7 -141°; N5-C6-C7-N8 13°; N5-C6-N12-N13 50° | 0.116
4: C1-C2-C3-O4 39°; C2-C3-N5-C6 179°; C3-N5-C6-C7 -137°; N5-C6-C7-N8 -47°; N5-C6-N12-N13 -59° | 0.162
5: C1-C2-C3-O4 4°; C2-C3-N5-C6 179°; C3-N5-C6-C7 -75°; N5-C6-C7-N8 -109°; N5-C6-N12-N13 56° | 0.185

**CC(C)(C)[C@H]1C(=O)NC(=O)[C@H]1F**

1: C1-C2-C5-C6 71° | 0.000
2: C1-C2-C5-C6 175° | 0.022